Bond dissociation enthalpy by substituent (computed, isolated molecules, 298.15 K, from a machine-learned potential, ±2 kJ/mol)

substituent	molecule	product	bond dissociation enthalpy (kJ/mol)
4-aminophenyl	CCCC(CO)c1ccc(N)cc1	[CH2]CC + Nc1ccc([CH]CO)cc1	327.0
methylthio	CCCC(CO)SC	[CH2]CC + CS[CH]CO	348.7
H	CCCCCO	[CH2]CC + [CH2]CO	372.0
aminomethyl	CCCC(CN)CO	[CH2]CC + NC[CH]CO	373.3
bromo	CCCC(Br)CO	[CH2]CC + OC[CH]Br	381.2

substituent	molecule	product	bond dissociation enthalpy (kJ/mol)
carbamoyl	NC(=O)c1ccc(C(=O)O)cc1	NC(=O)c1[c]cc(C(=O)O)cc1 + [H]	465.2
isopropyl	CC(C)c1ccc(C(=O)O)cc1	CC(C)c1[c]cc(C(=O)O)cc1 + [H]	470.0
aminomethyl	NCc1ccc(C(=O)O)cc1	NCc1[c]cc(C(=O)O)cc1 + [H]	472.2
ethyl	CCc1ccc(C(=O)O)cc1	CCc1[c]cc(C(=O)O)cc1 + [H]	472.5
azido	[N-]=[N+]=Nc1ccc(C(=O)O)cc1	[N-]=[N+]=Nc1[c]cc(C(=O)O)cc1 + [H]	477.1

substituent	molecule	product	bond dissociation enthalpy (kJ/mol)
nitro	CSC(N)C(=O)OC[N+](=O)[O-]	CS[C](N)C(=O)OC[N+](=O)[O-] + [H]	319.2
methoxycarbonyl	COC(=O)COC(=O)C(N)SC	COC(=O)COC(=O)[C](N)SC + [H]	331.5
tert-butyl	CSC(N)C(=O)OCC(C)(C)C	CS[C](N)C(=O)OCC(C)(C)C + [H]	334.7
phenyl	CSC(N)C(=O)OCc1ccccc1	CS[C](N)C(=O)OCc1ccccc1 + [H]	337.0
dimethylamino	CSC(N)C(=O)OCN(C)C	CS[C](N)C(=O)OCN(C)C + [H]	344.4